**Calculated conformers of COCc1ccc(Cl)s1 (gas phase, atoms numbered as in the SMILES, hydrogens last, ±0.1 kcal/mol)**

| conformer | shape | energy above the lowest (kcal/mol) |
| --- | --- | --- |
| 1 | C1-O2-C3-C4 -66°; O2-C3-C4-C5 123° | 0.00 |
| 2 | C1-O2-C3-C4 180°; O2-C3-C4-C5 1° | 1.69 |